Acidities of C#CC(CC#N)C(=O)O, calculated (isolated molecules, 298.15 K, from a machine-learned potential, ±2 kJ/mol)

{"ion_formed": "C#CC(CC#N)C(=O)[O-]", "atom": "O", "deprotonation_enthalpy_kj_per_mol": 1372}
{"ion_formed": "C#C[C-](CC#N)C(=O)O", "atom": "C", "deprotonation_enthalpy_kj_per_mol": 1407}
{"ion_formed": "[C-]#CC(CC#N)C(=O)O", "atom": "C", "deprotonation_enthalpy_kj_per_mol": 1475}
{"ion_formed": "C#CC([CH-]C#N)C(=O)O", "atom": "C", "deprotonation_enthalpy_kj_per_mol": 1490}